Bond dissociation enthalpies (calculated, gas phase, 298.15 K, ±0.02 eV)

**COc1nc(C(F)(F)F)c[nH]1**

bond: radicals formed, bond dissociation enthalpy (eV)
C-H: COc1nc(C(F)(F)F)[c][nH]1 + hydrogen atom ([H]), 5.290
C-F: COc1nc([C](F)F)c[nH]1 + fluorine atom ([F]), 5.262
C-C: COc1n[c]c[nH]1 + F[C](F)F, 5.056
C-O: methoxy radical (C[O]) + FC(F)(F)c1c[nH][c]n1, 4.835
C-H: [CH2]Oc1nc(C(F)(F)F)c[nH]1 + hydrogen atom ([H]), 4.331
N-H: COC1=NC(C(F)(F)F)=C[N]1 + hydrogen atom ([H]), 3.945
C-O: methyl radical ([CH3]) + [O]c1nc(C(F)(F)F)c[nH]1, 2.602

**COc1nc(C)c[nH]1**

C-H: COc1nc(C)[c][nH]1 + hydrogen atom ([H]), 5.225
C-C: COc1n[c]c[nH]1 + methyl radical ([CH3]), 4.770
C-O: methoxy radical (C[O]) + Cc1c[nH][c]n1, 4.755
C-H: [CH2]Oc1nc(C)c[nH]1 + hydrogen atom ([H]), 4.295
C-H: [CH2]c1c[nH]c(OC)n1 + hydrogen atom ([H]), 3.880
N-H: COC1=NC(C)=C[N]1 + hydrogen atom ([H]), 3.699
C-O: methyl radical ([CH3]) + Cc1c[nH]c([O])n1, 2.352

**COc1nc(Cc2ccccc2)c[nH]1**

C-H: COc1nc(Cc2ccccc2)[c][nH]1 + hydrogen atom ([H]), 5.255
C-H: COc1nc(Cc2cc[c]cc2)c[nH]1 + hydrogen atom ([H]), 4.890
C-H: COc1nc(Cc2[c]cccc2)c[nH]1 + hydrogen atom ([H]), 4.889
C-H: COc1nc(Cc2c[c]ccc2)c[nH]1 + hydrogen atom ([H]), 4.875
C-O: methoxy radical (C[O]) + [c]1nc(Cc2ccccc2)c[nH]1, 4.755
C-H: [CH2]Oc1nc(Cc2ccccc2)c[nH]1 + hydrogen atom ([H]), 4.298
C-C: COc1n[c]c[nH]1 + benzyl radical ([CH2]c1ccccc1), 4.247
C-C: [CH2]c1c[nH]c(OC)n1 + phenyl radical ([c]1ccccc1), 3.941
N-H: COC1=NC(Cc2ccccc2)=C[N]1 + hydrogen atom ([H]), 3.729
C-H: COc1nc([CH]c2ccccc2)c[nH]1 + hydrogen atom ([H]), 3.547
C-O: methyl radical ([CH3]) + [O]c1nc(Cc2ccccc2)c[nH]1, 2.355

**COc1nc(O)c[nH]1**

C-O: COc1n[c]c[nH]1 + hydroxyl radical ([OH]), 5.068
C-H: COc1nc(O)[c][nH]1 + hydrogen atom ([H]), 4.901
C-O: methoxy radical (C[O]) + Oc1c[nH][c]n1, 4.770
C-H: [CH2]Oc1nc(O)c[nH]1 + hydrogen atom ([H]), 4.297
N-H: COC1=NC(O)=C[N]1 + hydrogen atom ([H]), 3.427
O-H: COc1nc([O])c[nH]1 + hydrogen atom ([H]), 3.334
C-O: methyl radical ([CH3]) + [O]c1nc(O)c[nH]1, 2.110

**COc1nc(S(C)(=O)=O)c[nH]1**

C-H: COc1nc(S(C)(=O)=O)[c][nH]1 + hydrogen atom ([H]), 5.334
C-O: methoxy radical (C[O]) + CS(=O)(=O)c1c[nH][c]n1, 4.834
C-H: [CH2]S(=O)(=O)c1c[nH]c(OC)n1 + hydrogen atom ([H]), 4.534
C-H: [CH2]Oc1nc(S(C)(=O)=O)c[nH]1 + hydrogen atom ([H]), 4.332
N-H: COC1=NC(S(C)(=O)=O)=C[N]1 + hydrogen atom ([H]), 3.941
C-S: COc1n[c]c[nH]1 + C[S](=O)=O, 3.831
C-S: COc1nc([S](=O)=O)c[nH]1 + methyl radical ([CH3]), 3.173
C-O: methyl radical ([CH3]) + CS(=O)(=O)c1c[nH]c([O])n1, 2.586

**COc1nc(S)c[nH]1**

C-H: COc1nc(S)[c][nH]1 + hydrogen atom ([H]), 5.051
C-O: methoxy radical (C[O]) + Sc1c[nH][c]n1, 4.777
C-H: [CH2]Oc1nc(S)c[nH]1 + hydrogen atom ([H]), 4.310
C-S: COc1n[c]c[nH]1 + sulfanyl radical ([SH]), 4.034
N-H: COC1=NC(S)=C[N]1 + hydrogen atom ([H]), 3.550
S-H: COc1nc([S])c[nH]1 + hydrogen atom ([H]), 3.283
C-O: methyl radical ([CH3]) + [O]c1nc(S)c[nH]1, 2.307